## Calculated conformers (gas phase, atoms numbered as in the SMILES, hydrogens last, from a machine-learned potential, ±0.4 kJ/mol)

### C=C[C@@H]1CC[C@](C)(Cl)[C@@H]1C(=O)OC

conformer: shape, relative energy (kJ/mol)
1: C1-C2-C3-C4 -126°; C6-C9-C10-O11 -66°; C9-C10-O12-C13 -178°, 0.00
2: C1-C2-C3-C4 -3°; C6-C9-C10-O11 -56°; C9-C10-O12-C13 -180°, 5.53
3: C1-C2-C3-C4 -125°; C6-C9-C10-O11 120°; C9-C10-O12-C13 178°, 5.76
4: C1-C2-C3-C4 -119°; C6-C9-C10-O11 -104°; C9-C10-O12-C13 -176°, 9.39
5: C1-C2-C3-C4 145°; C6-C9-C10-O11 119°; C9-C10-O12-C13 179°, 10.13

### C=C[C@@H]1CC[C@@H](C)SC[C@@H]([N+](=O)[O-])C1

1: C1-C2-C3-C4 3°; C9-C10-N11-O12 109°, 0.00
2: C1-C2-C3-C4 -121°; C9-C10-N11-O12 111°, 2.42
3: C1-C2-C3-C4 127°; C9-C10-N11-O12 43°, 6.15
4: C1-C2-C3-C4 -7°; C9-C10-N11-O12 -96°, 6.69
5: C1-C2-C3-C4 6°; C9-C10-N11-O12 60°, 6.95